Bond lengths and angles, calculated (isolated molecules, atoms numbered as in the SMILES, hydrogens last)

Cc1ccc2cc(Cl)oc2c1:

bond: length (Å)
C1-C2: 1.504
C2:C3: 1.407
C3:C4: 1.386
C4:C5: 1.397
C5:C6: 1.441
C6:C7: 1.350
C7-Cl8: 1.693
C7:O9: 1.362
O9:C10: 1.370
C10:C11: 1.383
C11:C2: 1.391
C10:C5: 1.395

angle: value (degrees)
C1-C2-C3: 120.0
C1-C2-C11: 120.3
C3-C2-C11: 119.7
C2-C3-C4: 122.4
C3-C4-C5: 118.3
C4-C5-C6: 135.9
C4-C5-C10: 118.4
C6-C5-C10: 105.7
C5-C6-C7: 105.0
C6-C7-Cl8: 130.9
C6-C7-O9: 113.6
Cl8-C7-O9: 115.5
C7-O9-C10: 105.1
O9-C10-C11: 125.3

C=C[C@@H]1CCC=C1CF:

bond: length (Å)
C1=C2: 1.332
C2-C3: 1.501
C3-C4: 1.545
C4-C5: 1.540
C5-C6: 1.503
C6=C7: 1.335
C7-C8: 1.484
C8-F9: 1.395
C7-C3: 1.516

angle: value (degrees)
C1-C2-C3: 124.3
C2-C3-C4: 113.1
C2-C3-C7: 110.2
C4-C3-C7: 102.0
C3-C4-C5: 105.8
C4-C5-C6: 102.6
C5-C6-C7: 112.0
C6-C7-C8: 126.2
C6-C7-C3: 111.7
C8-C7-C3: 121.9
C7-C8-F9: 110.0

FC(F)(F)OC/C=C/c1cccs1:

bond: length (Å)
F1-C2: 1.340
C2-F3: 1.320
C2-F4: 1.340
C2-O5: 1.335
O5-C6: 1.446
C6-C7: 1.485
C7=C8: 1.338
C8-C9: 1.450
C9:C10: 1.373
C10:C11: 1.419
C11:C12: 1.365
C12:S13: 1.712
S13:C9: 1.724

angle: value (degrees)
F1-C2-F3: 108.3
F1-C2-F4: 106.3
F1-C2-O5: 112.6
F3-C2-F4: 108.2
F3-C2-O5: 108.5
F4-C2-O5: 112.8
C2-O5-C6: 114.7
O5-C6-C7: 107.5
C6-C7-C8: 122.1
C7-C8-C9: 126.4
C8-C9-C10: 126.1
C8-C9-S13: 123.3
C10-C9-S13: 110.6
C9-C10-C11: 113.2

FC(F)(F)OC/C=C\c1cccs1:

bond: length (Å)
F1-C2: 1.341
C2-F3: 1.321
C2-F4: 1.338
C2-O5: 1.336
O5-C6: 1.451
C6-C7: 1.489
C7=C8: 1.341
C8-C9: 1.457
C9:C10: 1.375
C10:C11: 1.418
C11:C12: 1.367
C12:S13: 1.708
S13:C9: 1.725

angle: value (degrees)
F1-C2-F3: 108.1
F1-C2-F4: 106.4
F1-C2-O5: 112.5
F3-C2-F4: 108.3
F3-C2-O5: 108.5
F4-C2-O5: 112.8
C2-O5-C6: 114.6
O5-C6-C7: 108.2
C6-C7-C8: 124.6
C7-C8-C9: 126.4
C8-C9-C10: 130.0
C8-C9-S13: 119.5
C10-C9-S13: 110.5
C9-C10-C11: 112.9

Cc1coc(CO)n1:

bond: length (Å)
C1-C2: 1.485
C2:C3: 1.349
C3:O4: 1.376
O4:C5: 1.344
C5-C6: 1.489
C6-O7: 1.405
C5:N8: 1.289
N8:C2: 1.399

angle: value (degrees)
C1-C2-C3: 130.0
C1-C2-N8: 121.9
C3-C2-N8: 108.1
C2-C3-O4: 108.6
C3-O4-C5: 103.9
O4-C5-C6: 119.3
O4-C5-N8: 114.9
C6-C5-N8: 125.8
C5-C6-O7: 110.4
C5-N8-C2: 104.6

C=C/C=C(/N)C(=O)C(N)=O:

bond: length (Å)
C1=C2: 1.343
C2-C3: 1.443
C3=C4: 1.360
C4-N5: 1.393
C4-C6: 1.483
C6=O7: 1.217
C6-C8: 1.549
C8-N9: 1.342
C8=O10: 1.220

angle: value (degrees)
C1-C2-C3: 121.6
C2-C3-C4: 129.1
C3-C4-N5: 121.9
C3-C4-C6: 121.8
N5-C4-C6: 116.2
C4-C6-O7: 123.9
C4-C6-C8: 119.2
O7-C6-C8: 116.9
C6-C8-N9: 111.6
C6-C8-O10: 123.8
N9-C8-O10: 124.6